# Geometry and vibrations (computed, gas phase, Å, at the energy minimum)

## CC(C)/C=C/OCS(C)(=O)=O, C7H14O3S

Harmonic vibrations (cm^-1): 14, 34, 59, 82, 145, 177, 192, 225, 233, 239, 271, 293, 328, 367, 391, 443, 450, 481, 507, 570, 694, 796, 826, 866, 928, 938, 941, 971, 972, 974, 996, 1040, 1139, 1166, 1183, 1189, 1213, 1270, 1299, 1335, 1342, 1344, 1356, 1382, 1396, 1401, 1420, 1457, 1465, 1469, 1494, 1497, 1509, 1517, 1731, 3028, 3029, 3034, 3042, 3063, 3099, 3105, 3117, 3120, 3140, 3150, 3171, 3178, 3185
Zero-point energy: 130.8 kcal/mol
Entropy at 298.15 K (vibrations below 60 cm^-1 counted as 60): 480.9 J/(mol K)
Rotational constants (GHz): 2.268, 0.389, 0.371

25
CC(C)/C=C/OCS(C)(=O)=O C7H14O3S
H -0.716 2.726 2.207
H 2.028 -0.006 -3.381
C -0.114 0.183 3.635
H -1.320 0.437 -0.376
C 0.411 -0.772 -2.165
C -0.265 0.633 -0.229
C 0.691 0.120 -0.994
H -0.673 -0.882 -2.256
H 0.617 -2.618 -1.040
C 1.020 -2.155 -1.939
H 0.639 -0.124 2.914
S -1.588 0.603 2.763
H 2.103 -2.078 -1.824
C 0.949 -0.155 -3.454
O 0.046 1.457 0.834
H 0.759 -0.808 -4.306
C -1.031 1.870 1.615
H 0.213 1.039 4.218
O -2.508 1.240 3.659
O -1.992 -0.542 1.999
H -0.382 -0.645 4.287
H 0.488 0.812 -3.650
H 0.819 -2.810 -2.787
H -1.920 2.127 1.032
H 1.727 0.347 -0.762

## CC(C)/C=C\OCS(C)(=O)=O, C7H14O3S

Harmonic vibrations (cm^-1): 12, 22, 37, 83, 131, 180, 193, 231, 239, 254, 264, 313, 330, 369, 387, 439, 456, 523, 557, 694, 700, 752, 796, 835, 925, 932, 934, 956, 971, 975, 982, 1021, 1140, 1163, 1179, 1188, 1201, 1253, 1302, 1335, 1346, 1355, 1355, 1382, 1401, 1418, 1435, 1457, 1464, 1473, 1493, 1497, 1509, 1516, 1727, 3028, 3030, 3043, 3060, 3064, 3100, 3107, 3113, 3118, 3140, 3167, 3171, 3179, 3202
Zero-point energy: 131.0 kcal/mol
Entropy at 298.15 K (vibrations below 60 cm^-1 counted as 60): 478.4 J/(mol K)
Rotational constants (GHz): 2.218, 0.427, 0.408

25
CC(C)/C=C\OCS(C)(=O)=O C7H14O3S
H 2.991 -1.678 0.076
H 2.372 -2.111 -2.396
C 0.369 -1.415 -0.658
H 0.512 -2.485 -0.566
C 1.538 -0.589 -1.103
C 2.046 -1.071 -2.460
H 1.266 -1.008 -3.217
H -1.305 2.997 1.716
H -1.644 -1.576 0.010
C 2.654 -0.649 -0.061
S -2.441 0.935 1.815
O -3.679 1.587 2.127
C -2.383 0.779 0.024
O -1.126 0.395 -0.440
O -2.129 -0.345 2.381
H -3.175 0.067 -0.219
H 3.511 -0.054 -0.376
H 1.208 0.446 -1.202
H 2.311 -0.280 0.905
H -0.186 1.590 1.766
H -2.618 1.755 -0.394
C -1.100 2.027 2.160
H -1.052 2.105 3.243
C -0.835 -0.951 -0.342
H 2.896 -0.473 -2.789

## CC(C)/C=C\OCc1ccc(F)cc1, C12H15FO

Harmonic vibrations (cm^-1): 5, 17, 28, 50, 117, 137, 216, 234, 245, 260, 312, 328, 361, 391, 418, 421, 431, 496, 544, 586, 642, 698, 714, 767, 780, 832, 835, 845, 859, 931, 939, 947, 956, 974, 980, 986, 1033, 1045, 1112, 1128, 1140, 1175, 1186, 1200, 1235, 1258, 1265, 1300, 1320, 1334, 1342, 1356, 1393, 1400, 1416, 1439, 1453, 1494, 1497, 1503, 1509, 1516, 1553, 1646, 1661, 1723, 3018, 3025, 3028, 3060, 3097, 3101, 3105, 3110, 3117, 3139, 3169, 3178, 3192, 3215, 3217
Zero-point energy: 152.5 kcal/mol
Entropy at 298.15 K (vibrations below 60 cm^-1 counted as 60): 493.4 J/(mol K)
Rotational constants (GHz): 1.208, 0.342, 0.289

29
CC(C)/C=C\OCc1ccc(F)cc1 C12H15FO
H -2.509 -0.631 -1.689
C 0.368 1.831 -0.790
O -1.635 0.661 -0.329
H 2.738 2.250 0.505
C 0.449 -2.759 1.042
H -0.214 1.952 1.234
C 0.548 -3.796 0.130
C 1.927 1.884 1.138
H -3.065 -0.704 -0.011
C 0.491 3.878 0.618
H -0.080 -4.656 -1.720
H 1.984 0.796 1.160
C -0.198 -3.833 -1.032
H 1.059 -2.770 1.933
C -1.078 -2.785 -1.283
H 2.094 2.261 2.148
C -0.440 -1.727 0.777
C -0.628 1.038 -1.176
H 1.083 2.122 -1.550
H 1.254 4.310 -0.032
H 0.653 4.263 1.626
C -1.214 -1.732 -0.384
C 0.577 2.354 0.599
H -0.718 0.670 -2.193
F 1.405 -4.799 0.382
H -0.482 4.220 0.270
C -2.184 -0.610 -0.644
H -1.661 -2.789 -2.195
H -0.527 -0.900 1.467